Computed reaction thermochemistry (isolated molecules, 298.15 K, ±0.03 eV)

reaction,heat of reaction (eV),ΔG (eV),log10 K
C=Cc1cc(-c2ccc(N)cc2)on1 + O (water) ⇌ Nc1ccc(-c2cc(CCO)no2)cc1,-0.391,0.114,-1.9
C=Cc1cc(-c2ccc(N)cc2)on1 + O[N+](=O)[O-] (nitric acid) ⇌ C=Cc1cc(-c2ccc(N)cc2[N+](=O)[O-])on1 + O (water),-1.052,-0.990,16.7
CC(C)CC=Cc1cccc(C(N)=O)c1 + O (water) ⇌ CC(C)CC=Cc1cccc(C(=O)O)c1 + N (ammonia),-0.006,0.001,-0.0
CC(C)CC=Cc1cccc(C(N)=O)c1 + ClCl (chlorine) ⇌ CC(CCl)CC=Cc1cccc(C(N)=O)c1 + Cl (hydrogen chloride),-1.267,-1.211,20.5
C#Cc1ccc(NC(C)=O)cn1 + [H][H] (hydrogen) ⇌ C=Cc1ccc(NC(C)=O)cn1,-1.903,-1.513,25.6
C#Cc1ccc(NC(C)=O)cn1 + ClCl (chlorine) ⇌ C#Cc1ccc(NC(=O)CCl)cn1 + Cl (hydrogen chloride),-1.154,-1.100,18.6
FC(F)(F)N1CCN(C2CC2)CC1 + ClCl (chlorine) ⇌ FC(F)(F)N1CCN(C2CC2Cl)CC1 + Cl (hydrogen chloride),-1.151,-1.117,18.9
NC(=O)c1cc2ccc(C(F)(F)F)cc2o1 + ClCl (chlorine) ⇌ NC(=O)c1cc2c(Cl)cc(C(F)(F)F)cc2o1 + Cl (hydrogen chloride),-1.224,-1.202,20.3
NC(=O)c1cc2ccc(C(F)(F)F)cc2o1 + C (methane) ⇌ Cc1cc2ccc(C(F)(F)F)cc2o1 + NC=O (formamide),0.261,0.157,-2.7
COC(=O)C(=O)B(O)O + ClCl (chlorine) ⇌ O=C(OCCl)C(=O)B(O)O + Cl (hydrogen chloride),-1.155,-1.124,19.0
COC(=O)C(=O)B(O)O + C (methane) ⇌ COC(C)=O (methyl acetate) + O=CB(O)O,0.112,-0.018,0.3
COC1CNC1P(C)C + ClCl (chlorine) ⇌ CP(C)C1NCC1OCCl + Cl (hydrogen chloride),-1.398,-1.353,22.9
COC1CNC1P(C)C + ClCl (chlorine) ⇌ COC1(Cl)CNC1P(C)C + Cl (hydrogen chloride),-1.435,-1.397,23.6
NC(=O)CNC(=O)c1cccc(C=O)c1 + OO (hydrogen peroxide) ⇌ NC(=O)CNC(=O)c1cccc(C(=O)O)c1 + O (water),-3.787,-3.724,63.0
NC(=O)CNC(=O)c1cccc(C=O)c1 + ClCl (chlorine) ⇌ NC(=O)C(Cl)NC(=O)c1cccc(C=O)c1 + Cl (hydrogen chloride),-1.229,-1.213,20.5